Electron affinities of radicals, calculated (isolated molecules, 298.15 K, ±2 kJ/mol):

radical: anion; electron affinity (kJ/mol)
- COC1CCCC([NH])C1: COC1CCCC([NH-])C1; 93
- C=CCSC=CC[NH]: C=CCSC=CC[NH-]; 105
- O=C(O)CC1=N[N]CC1: O=C(O)CC1=N[N-]CC1; 184
- O=C(O)[CH]C1=NNCC1: O=C(O)[CH-]C1=NNCC1; 196
- [O]Cc1nn[nH]n1: [O-]Cc1nn[nH]n1; 216
- O=C(Cl)[CH]F: O=C(Cl)[CH-]F; 245
- O=C(O)c1ccc([S])o1: O=C(O)c1ccc([S-])o1; 280
- [O]C(=O)CC1=NNCC1: O=C([O-])CC1=NNCC1; 354
- [O]C(=O)c1ccc(S)o1: O=C([O-])c1ccc(S)o1; 371
- OCC1=N[N]N=N1: OCc1nn[n-]n1; 414